A relaxed molecule, calculated positions (Å). Atoms in the order of the SMILES, hydrogens last

atom	x (Å)	y (Å)	z (Å)
C1	-0.750	-0.782	2.819
S2	0.861	-0.499	2.085
O3	1.585	-1.809	2.184
C4	0.397	-0.528	0.260
N5	1.584	-0.221	-0.486
O6	0.000	-1.836	0.021
C7	-0.733	0.429	-0.058
C8	-0.941	0.584	-1.558
C9	-0.001	1.583	-2.174
O10	0.639	2.410	-1.575
O11	0.016	1.486	-3.514
H12	-1.344	0.129	2.754
H13	-0.568	-1.033	3.861
H14	-1.230	-1.611	2.303
H15	1.873	0.740	-0.352
H16	2.339	-0.843	-0.224
H17	0.604	-2.394	0.548
H18	-0.524	1.407	0.382
H19	-1.639	0.032	0.394
H20	-1.949	0.948	-1.763
H21	-0.834	-0.367	-2.075
H22	0.615	2.174	-3.830

SMILES: C[S@@](=O)[C@@](N)(O)CCC(=O)O